# Bond dissociation enthalpies (calculated, gas phase, 298.15 K, from a machine-learned potential, ±2 kJ/mol)

## O=C(O)C1CCCOCC1

| bond | radicals formed | bond dissociation enthalpy (kJ/mol) |
| --- | --- | --- |
| C-O | O=[C]C1CCCOCC1 + [OH] (hydroxyl radical) | 454.6 |
| O-H | [O]C(=O)C1CCCOCC1 + [H] (hydrogen atom) | 454.3 |
| C-H | O=C(O)C1[CH]CCOCC1 + [H] (hydrogen atom) | 408.1 |
| C-H | O=C(O)C1[CH]COCCC1 + [H] (hydrogen atom) | 407.1 |
| C-H | O=C(O)C1CC[CH]OCC1 + [H] (hydrogen atom) | 401.5 |
| C-H | O=C(O)C1C[CH]COCC1 + [H] (hydrogen atom) | 401.4 |
| C-H | O=C(O)C1C[CH]OCCC1 + [H] (hydrogen atom) | 390.7 |
| C-C | O=[C]O + [CH]1CCCOCC1 | 374.4 |
| C-H | O=C(O)[C]1CCCOCC1 + [H] (hydrogen atom) | 368.0 |

## NCCC(C=O)=NO

| bond | radicals formed | bond dissociation enthalpy (kJ/mol) |
| --- | --- | --- |
| C-C | [CH2]CN + O=C[C]=NO | 425.9 |
| N-H | [NH]CCC(C=O)=NO + [H] (hydrogen atom) | 421.8 |
| C-H | NCCC([C]=O)=NO + [H] (hydrogen atom) | 390.0 |
| C-H | N[CH]CC(C=O)=NO + [H] (hydrogen atom) | 382.7 |
| C-C | NCC[C]=NO + [CH]=O (formyl radical) | 378.3 |
| C-H | NC[CH]C(C=O)=NO + [H] (hydrogen atom) | 371.6 |
| C-N | [NH2] (amino radical) + [CH2]CC(C=O)=NO | 363.9 |
| O-H | NCCC(C=O)=N[O] + [H] (hydrogen atom) | 346.9 |
| C-C | [CH2]N + [CH2]C(C=O)=NO | 297.5 |
| N-O | [N]=C(C=O)CCN + [OH] (hydroxyl radical) | 270.2 |

## CC(=O)OCNc1cccc(N)c1

| bond | radicals formed | bond dissociation enthalpy (kJ/mol) |
| --- | --- | --- |
| C-H | CC(=O)OCNc1cc[c]c(N)c1 + [H] (hydrogen atom) | 478.0 |
| C-H | CC(=O)OCNc1[c]ccc(N)c1 + [H] (hydrogen atom) | 475.1 |
| C-H | CC(=O)OCNc1[c]c(N)ccc1 + [H] (hydrogen atom) | 474.1 |
| C-H | CC(=O)OCNc1c[c]cc(N)c1 + [H] (hydrogen atom) | 470.2 |
| C-N | CC(=O)OC[NH] + Nc1c[c]ccc1 | 435.9 |
| C-N | CC(=O)OCNc1c[c]ccc1 + [NH2] (amino radical) | 435.3 |
| C-O | C[C]=O (acetyl radical) + Nc1cccc(NC[O])c1 | 426.5 |
| C-H | [CH2]C(=O)OCNc1cccc(N)c1 + [H] (hydrogen atom) | 412.5 |
| C-H | CC(=O)O[CH]Nc1cccc(N)c1 + [H] (hydrogen atom) | 406.8 |
| C-C | [CH3] (methyl radical) + Nc1cccc(NCO[C]=O)c1 | 392.4 |
| N-H | CC(=O)OC[N]c1cccc(N)c1 + [H] (hydrogen atom) | 386.2 |
| N-H | CC(=O)OCNc1cccc([NH])c1 + [H] (hydrogen atom) | 379.3 |
| C-O | CC([O])=O + [CH2]Nc1cccc(N)c1 | 356.4 |
| C-N | [CH2]OC(C)=O + [NH]c1cccc(N)c1 | 326.3 |